Acidities (calculated, gas phase, 298.15 K, machine-learned potential, ±0.5 kcal/mol)

COC(=O)CCCC=O:

ion formed: atom | deprotonation enthalpy (kcal/mol)
COC(=O)CC[CH-]C=O: C | 358.9
COC(=O)[CH-]CCC=O: C | 364.6

CSCOC(=O)NCS(C)(=O)=O:

CSCOC(=O)[N-]CS(C)(=O)=O: N | 339.4
[CH2-]S(=O)(=O)CNC(=O)OCSC: C | 355.9
CSCOC(=O)N[CH-]S(C)(=O)=O: C | 360.2